A distorted molecule: calculated positions (Å) and forces (meV/Å, ±9); atoms in the order of the SMILES, hydrogens last

**CO[C@H](N)C(=O)NCC1CCC1**

Energy above the relaxed shape: 4973 meV

28
positions, forces
C -1.424 0.004 2.322 1836 6016 2576
O -0.956 -1.235 2.324 -2733 -2855 -485
C 0.364 -1.428 2.424 2354 -1122 841
N 0.913 -0.659 3.462 -98 -2639 5954
C 1.067 -1.019 1.203 833 1757 -4015
O 2.193 -0.455 1.061 -3061 -2045 760
N 0.218 -1.285 0.114 12696 1774 -957
C 0.777 -0.962 -1.189 -4081 1577 -3481
C 0.337 0.534 -1.489 2038 1422 -2408
C -1.117 0.954 -1.784 -2040 -1234 5125
C -0.788 2.026 -2.786 1287 -5377 -3638
C 0.659 1.158 -2.960 -5869 -2230 304
H -1.193 0.553 3.375 -516 -1187 -2180
H -0.922 0.706 1.594 -236 -797 338
H -2.454 0.160 2.189 -1466 -908 -385
H 0.441 -2.545 2.415 347 697 686
H 1.165 -1.266 4.380 -2025 1306 -2282
H 1.846 -0.427 3.409 2404 1229 -1953
H -0.638 -1.452 0.132 -9065 -1943 904
H 0.248 -1.639 -2.148 1468 1613 2980
H 1.818 -0.883 -1.382 1002 -1000 879
H 0.922 1.307 -0.885 -1109 -1365 142
H -1.620 1.316 -0.668 808 -752 -3217
H -1.703 0.022 -2.072 555 1407 -162
H -0.704 2.918 -2.348 481 3533 1278
H -1.305 1.992 -3.800 242 461 1675
H 1.417 1.677 -3.324 4033 2409 -450
H 0.448 0.449 -3.819 -84 256 1172